Computed bonds broken and formed (isolated molecules, 298.15 K, bond dissociation enthalpies in kJ/mol, machine-learned potential, ±3 kJ/mol)

COc1ccc(CN=COC(F)(F)F)cc1 + O (water) → COc1ccc(O)cc1 + CN=COC(F)(F)F; broken C-C in COc1ccc(CN=COC(F)(F)F)cc1 385, O-H in O (water) 496; formed C-O in COc1ccc(O)cc1 463, C-H in CN=COC(F)(F)F 375; ΔH 881 - 838 = 43 kJ/mol

COc1ccc(CCCl)cc1 + S (hydrogen sulfide) → CS (methanethiol) + Oc1ccc(CCCl)cc1; broken C-O in COc1ccc(CCCl)cc1 271, S-H in S (hydrogen sulfide) 380; formed C-S in CS (methanethiol) 311, O-H in Oc1ccc(CCCl)cc1 365; ΔH 651 - 676 = -25 kJ/mol

C=CC(C)S(=O)(=O)C1(O)CCCCC1N(N)C[N+](=O)[O-] + N (ammonia) → C=CN + CCS(=O)(=O)C1(O)CCCCC1N(N)C[N+](=O)[O-]; broken C-C in C=CC(C)S(=O)(=O)C1(O)CCCCC1N(N)C[N+](=O)[O-] 411, N-H in N (ammonia) 449; formed C-N in C=CN 427, C-H in CCS(=O)(=O)C1(O)CCCCC1N(N)C[N+](=O)[O-] 428; ΔH 860 - 855 = 5 kJ/mol